Calculated tautomers (isolated molecules, 298.15 K, from a machine-learned potential, ±0.3 kcal/mol)

| tautomer A | tautomer B | ΔH (A to B) (kcal/mol) | ΔG (A to B) (kcal/mol) |
| --- | --- | --- | --- |
| Sc1cncnn1 | S=c1cncn[nH]1 | -4.0 | -3.6 |
| Sc1cncnn1 | S=C1CN=CN=N1 | 30.3 | 30.3 |
| COC(=O)CP | COC(O)=CP | 22.9 | 23.2 |
| CCC(=S)CBr | CC=C(S)CBr | -2.1 | -2.2 |
| CCC(=S)CBr | CCC(S)=CBr | -0.3 | -0.3 |
| NC1CCC([N+](=O)[O-])C1 | NC1CCC(=[N+]([O-])O)C1 | 10.2 | 10.1 |
| CC(=O)NC=CC=C=O | CC(O)=NC=CC=C=O | 10.7 | 11.2 |
| CC(=O)NC=CC=C=O | CC(O)=NC=CC#CO | 41.6 | 41.7 |
| CC(=O)NC=CC=C=O | C=C(O)NC=CC#CO | 51.4 | 51.3 |
| CC(=O)NC=CC=C=O | CC(=O)N=CCC#CO | 40.2 | 39.5 |
| O=C=CCCO | OC#CCCO | 29.7 | 28.8 |
| NCCOCC=O | NCCOC=CO | 2.7 | 4.8 |
| Cc1ccc(F)cc1S | CC1C=CC(F)=CC1=S | 24.2 | 24.3 |